Enthalpies of homolysis (computed, isolated molecules, 298.15 K, ±0.5 kcal/mol)

N#Cc1ccc(-c2ccccc2)nn1

| bond | radicals formed | enthalpy of homolysis (kcal/mol) |
| --- | --- | --- |
| C-H | N#Cc1c[c]c(-c2ccccc2)nn1 + [H] (hydrogen atom) | 110.6 |
| C-H | N#Cc1ccc(-c2[c]cccc2)nn1 + [H] (hydrogen atom) | 111.5 |
| C-H | N#Cc1[c]cc(-c2ccccc2)nn1 + [H] (hydrogen atom) | 112.6 |
| C-H | N#Cc1ccc(-c2c[c]ccc2)nn1 + [H] (hydrogen atom) | 113.0 |
| C-H | N#Cc1ccc(-c2cc[c]cc2)nn1 + [H] (hydrogen atom) | 113.1 |
| C-C | N#Cc1cc[c]nn1 + [c]1ccccc1 (phenyl radical) | 117.2 |
| C-C | [C]#N + [c]1ccc(-c2ccccc2)nn1 | 126.5 |

N#Cc1ccc(Br)nn1

| bond | radicals formed | enthalpy of homolysis (kcal/mol) |
| --- | --- | --- |
| C-Br | N#Cc1cc[c]nn1 + [Br] (bromine atom) | 77.7 |
| C-H | N#Cc1[c]cc(Br)nn1 + [H] (hydrogen atom) | 113.1 |
| C-H | N#Cc1c[c]c(Br)nn1 + [H] (hydrogen atom) | 113.4 |
| C-C | [C]#N + Brc1cc[c]nn1 | 125.4 |

N#Cc1ccc(C=O)nn1

| bond | radicals formed | enthalpy of homolysis (kcal/mol) |
| --- | --- | --- |
| C-H | N#Cc1ccc([C]=O)nn1 + [H] (hydrogen atom) | 94.6 |
| C-C | N#Cc1cc[c]nn1 + [CH]=O (formyl radical) | 94.7 |
| C-H | N#Cc1[c]cc(C=O)nn1 + [H] (hydrogen atom) | 113.4 |
| C-H | N#Cc1c[c]c(C=O)nn1 + [H] (hydrogen atom) | 114.6 |
| C-C | [C]#N + O=Cc1cc[c]nn1 | 125.0 |

N#Cc1ccc(CO)nn1

| bond | radicals formed | enthalpy of homolysis (kcal/mol) |
| --- | --- | --- |
| C-H | N#Cc1ccc([CH]O)nn1 + [H] (hydrogen atom) | 78.0 |
| C-O | [CH2]c1ccc(C#N)nn1 + [OH] (hydroxyl radical) | 83.3 |
| C-C | N#Cc1cc[c]nn1 + [CH2]O | 99.6 |
| O-H | N#Cc1ccc(C[O])nn1 + [H] (hydrogen atom) | 106.0 |
| C-H | N#Cc1c[c]c(CO)nn1 + [H] (hydrogen atom) | 112.3 |
| C-H | N#Cc1[c]cc(CO)nn1 + [H] (hydrogen atom) | 113.1 |
| C-C | [C]#N + OCc1cc[c]nn1 | 125.7 |

N#Cc1ccc(Cl)nn1

| bond | radicals formed | enthalpy of homolysis (kcal/mol) |
| --- | --- | --- |
| C-Cl | N#Cc1cc[c]nn1 + [Cl] (chlorine atom) | 93.0 |
| C-H | N#Cc1[c]cc(Cl)nn1 + [H] (hydrogen atom) | 113.3 |
| C-H | N#Cc1c[c]c(Cl)nn1 + [H] (hydrogen atom) | 113.6 |
| C-C | [C]#N + Clc1cc[c]nn1 | 125.6 |

N#Cc1ccc(F)nn1

| bond | radicals formed | enthalpy of homolysis (kcal/mol) |
| --- | --- | --- |
| C-H | N#Cc1[c]cc(F)nn1 + [H] (hydrogen atom) | 113.6 |
| C-H | N#Cc1c[c]c(F)nn1 + [H] (hydrogen atom) | 114.1 |
| C-F | N#Cc1cc[c]nn1 + [F] (fluorine atom) | 125.7 |
| C-C | [C]#N + Fc1cc[c]nn1 | 125.9 |